Enthalpies of isomers (calculated, gas phase, 298.15 K, machine-learned potential, ±0.018 eV):

C6H7NO5:

{"isomer": "COC(=O)CC(=O)/C=C/[N+](=O)[O-]", "delta_h_relative_to_the_lowest_isomer_listed_ev": 0.000}
{"isomer": "CC(=O)O/C=C\\[C@H](C=O)[N+](=O)[O-]", "delta_h_relative_to_the_lowest_isomer_listed_ev": 0.076}
{"isomer": "CC(=O)[C@H](O)/C=C/C(=O)[N+](=O)[O-]", "delta_h_relative_to_the_lowest_isomer_listed_ev": 0.193}
{"isomer": "O=C(/C=C(\\O)[N+](=O)[O-])C[C@H]1CO1", "delta_h_relative_to_the_lowest_isomer_listed_ev": 1.025}

C12H12N4O3:

{"isomer": "COc1ccc(OCc2cncc(/C=N/O)n2)cn1", "delta_h_relative_to_the_lowest_isomer_listed_ev": 0.000}
{"isomer": "COc1ccc(OCc2cncc(/C=N\\O)n2)cn1", "delta_h_relative_to_the_lowest_isomer_listed_ev": 0.086}